# Isomers of C7H14FNO, calculated (gas phase, 298.15 K, machine-learned potential, ±0.8 kJ/mol)

| isomer | enthalpy above the lowest of these (kJ/mol) |
| --- | --- |
| CN(C)[C@@H]1C[C@@H](O)C[C@@H]1F | 9.2 |
| CN(C)[C@@H]1C[C@H](O)C[C@H]1F | 0.0 |
| CN(C)[C@@H]1C[C@@H](O)C[C@H]1F | 4.9 |
| CN(C)[C@@H]1C[C@H](O)C[C@@H]1F | 7.1 |